Calculated electron affinities of radicals (gas phase, 298.15 K, ±0.5 kcal/mol):

radical,anion,electron affinity (kcal/mol)
[CH2]C(=O)CC1CCC1=O,[CH2-]C(=O)CC1CCC1=O,50.9
CC(=O)[CH]C1CCC1=O,CC(=O)[CH-]C1CCC1=O,48.0
CC(=O)C[C]1CCC1=O,CC(=O)C[C-]1CCC1=O,46.3
CC(=O)CC1C[CH]C1=O,CC(=O)CC1C[CH-]C1=O,50.0
[C]#Cc1cncc(O)c1,[C-]#Cc1cncc(O)c1,80.0
C#Cc1cncc([O])c1,C#Cc1cncc([O-])c1,64.8
O=C1[C](S)CCC1Cl,O=C1[C-](S)CCC1Cl,46.8
O=C1C([S])CCC1Cl,O=C1C([S-])CCC1Cl,65.4
O=C1[C](Cl)CCC1S,O=C1[C-](Cl)CCC1S,53.8
CSC=C[CH]S(C)(=O)=O,CSC=C[CH-]S(C)(=O)=O,50.0
[CH2]S(=O)(=O)CC=CSC,[CH2-]S(=O)(=O)CC=CSC,54.0
C[Si](C)(C)CCC[NH],C[Si](C)(C)CCC[NH-],20.6
C=CN1CCC([NH])CC1,C=CN1CCC([NH-])CC1,24.9